Conformers, calculated (gas phase, atoms numbered as in the SMILES, hydrogens last, ±0.4 kJ/mol)

**C#CCC(C)(C)[C@H]1CCCc2nsnc2[C@H]1/N=C\C1CC1**

conformer: shape | ΔE (kJ/mol)
- 1: C2-C3-C4-C5 67°; C3-C4-C7-C8 -167°; C15-C16-N17-C18 -84°; N17-C18-C19-C20 -140° | 0.00
- 2: C2-C3-C4-C5 64°; C3-C4-C7-C8 -48°; C15-C16-N17-C18 -84°; N17-C18-C19-C20 -140° | 2.42
- 3: C2-C3-C4-C5 -64°; C3-C4-C7-C8 161°; C15-C16-N17-C18 -83°; N17-C18-C19-C20 -138° | 6.60
- 4: C2-C3-C4-C5 -172°; C3-C4-C7-C8 -77°; C15-C16-N17-C18 -81°; N17-C18-C19-C20 -142° | 9.53

**C#CCC(C)(C)[C@H]1CCCc2nsnc2[C@@H]1/N=C/C1CC1**

- 1: C2-C3-C4-C5 59°; C3-C4-C7-C8 -179°; C15-C16-N17-C18 108°; N17-C18-C19-C20 -31° | 0.00
- 2: C2-C3-C4-C5 62°; C3-C4-C7-C8 68°; C15-C16-N17-C18 102°; N17-C18-C19-C20 37° | 2.08
- 3: C2-C3-C4-C5 -56°; C3-C4-C7-C8 -55°; C15-C16-N17-C18 102°; N17-C18-C19-C20 -41° | 2.22
- 4: C2-C3-C4-C5 -176°; C3-C4-C7-C8 -46°; C15-C16-N17-C18 102°; N17-C18-C19-C20 -40° | 2.81